**Heats of reaction (calculated, isolated molecules, 298.15 K, ±0.7 kcal/mol)**

{"reaction": "NCc1ccccc1S + nitric acid, O[N+](=O)[O-] ⇌ NCc1c(S)cccc1[N+](=O)[O-] + water, O", "type": "nitration of the aromatic ring with nitric acid", "reaction_enthalpy_kcal_per_mol": -28.1, "gibbs_energy_of_reaction_kcal_per_mol": -26.5}
{"reaction": "NCc1ccccc1S + chlorine, ClCl ⇌ NCc1ccc(Cl)cc1S + hydrogen chloride, Cl", "type": "chlorination of the aromatic ring", "reaction_enthalpy_kcal_per_mol": -29.3, "gibbs_energy_of_reaction_kcal_per_mol": -28.8}